Vibrations (calculated, gas phase, harmonic)

**CC(C)(C)c1c(SCO)ncc(Cl)c1[N+](=O)[O-], C10H13ClN2O3S**

Frequencies (harmonic, cm-1): 26, 43, 64, 93, 113, 130, 153, 168, 192, 197, 201, 222, 237, 261, 275, 321, 338, 353, 389, 399, 402, 417, 434, 448, 507, 573, 581, 594, 609, 680, 690, 728, 787, 797, 804, 890, 910, 916, 934, 951, 956, 971, 1055, 1059, 1094, 1120, 1167, 1203, 1220, 1235, 1241, 1267, 1271, 1335, 1375, 1399, 1407, 1411, 1427, 1437, 1443, 1473, 1490, 1498, 1504, 1512, 1527, 1546, 1572, 1598, 1609, 3039, 3044, 3058, 3059, 3109, 3112, 3127, 3134, 3154, 3159, 3162, 3198, 3748
Zero-point energy: 143.5 kcal/mol
Entropy at 298.15 K (vibrations below 60 cm^-1 counted as 60): 554.9 J/(mol K)
Rotational constants (GHz): 0.533, 0.322, 0.219

**CCNC(=O)Oc1onnc1Cl, C5H6ClN3O3**

Frequencies (harmonic, cm-1): 24, 29, 60, 84, 97, 201, 225, 234, 292, 335, 358, 426, 439, 479, 534, 634, 688, 698, 730, 758, 791, 811, 916, 960, 993, 1102, 1132, 1175, 1191, 1230, 1238, 1341, 1385, 1401, 1408, 1424, 1492, 1502, 1512, 1554, 1675, 1854, 3046, 3078, 3118, 3131, 3142, 3662
Zero-point energy: 78.0 kcal/mol
Entropy at 298.15 K (vibrations below 60 cm^-1 counted as 60): 456.4 J/(mol K)
Rotational constants (GHz): 1.572, 0.494, 0.405

**C#C[C@@H]1C[C@@H]1/C=C/C(=O)OC, C9H10O2**

Frequencies (harmonic, cm-1): 36, 58, 88, 114, 156, 166, 188, 219, 276, 317, 353, 375, 501, 525, 596, 623, 666, 704, 742, 773, 837, 873, 878, 902, 961, 991, 1007, 1072, 1086, 1126, 1131, 1182, 1186, 1220, 1227, 1274, 1316, 1327, 1383, 1414, 1480, 1493, 1496, 1509, 1695, 1778, 2178, 3066, 3147, 3152, 3174, 3178, 3182, 3186, 3197, 3250, 3464
Zero-point energy: 105.1 kcal/mol
Entropy at 298.15 K (vibrations below 60 cm^-1 counted as 60): 446.9 J/(mol K)
Rotational constants (GHz): 2.028, 0.532, 0.454

**C#C[C@@H]1C[C@@H]1/C=C\C(=O)OC, C9H10O2**

Frequencies (harmonic, cm-1): 30, 45, 97, 133, 149, 167, 192, 261, 267, 301, 371, 431, 513, 542, 606, 620, 663, 732, 743, 774, 831, 843, 874, 933, 956, 986, 1013, 1047, 1071, 1127, 1138, 1168, 1186, 1214, 1218, 1246, 1287, 1346, 1388, 1463, 1485, 1494, 1496, 1508, 1695, 1770, 2175, 3064, 3145, 3151, 3156, 3179, 3182, 3209, 3235, 3250, 3463
Zero-point energy: 105.3 kcal/mol
Entropy at 298.15 K (vibrations below 60 cm^-1 counted as 60): 441.8 J/(mol K)
Rotational constants (GHz): 2.988, 0.475, 0.439